**Reaction enthalpies from bond strengths (computed, isolated molecules, 298.15 K, bond dissociation enthalpies in kcal/mol, ±0.5 kcal/mol)**

ON=CN1CCCCC1 + [H][H] -> C1CCNCC1 + C=NO
Broken: N-C in ON=CN1CCCCC1 94.5, H-H in [H][H] 104.1
Formed: N-H in C1CCNCC1 95.1, C-H in C=NO 105.3
ΔH = 198.6 - 200.4 = -1.8 kcal/mol